Calculated bond strengths (gas phase, 298.15 K, machine-learned potential, ±0.4 kcal/mol)

COC(=O)CC(=O)F:

{"bond": "C-O", "radicals_formed": "[CH3] (methyl radical) + [O]C(=O)CC(=O)F", "bond_dissociation_enthalpy_kcal_per_mol": 90.3}
{"bond": "C-O", "radicals_formed": "C[O] (methoxy radical) + O=[C]CC(=O)F", "bond_dissociation_enthalpy_kcal_per_mol": 101.0}
{"bond": "C-C", "radicals_formed": "CO[C]=O + [CH2]C(=O)F", "bond_dissociation_enthalpy_kcal_per_mol": 85.9}
{"bond": "C-C", "radicals_formed": "[CH2]C(=O)OC + O=[C]F", "bond_dissociation_enthalpy_kcal_per_mol": 88.9}
{"bond": "C-F", "radicals_formed": "COC(=O)C[C]=O + [F] (fluorine atom)", "bond_dissociation_enthalpy_kcal_per_mol": 120.3}
{"bond": "C-H", "radicals_formed": "[CH2]OC(=O)CC(=O)F + [H] (hydrogen atom)", "bond_dissociation_enthalpy_kcal_per_mol": 99.9}
{"bond": "C-H", "radicals_formed": "COC(=O)[CH]C(=O)F + [H] (hydrogen atom)", "bond_dissociation_enthalpy_kcal_per_mol": 96.2}

CP(C)CC(=O)F:

{"bond": "C-P", "radicals_formed": "[CH3] (methyl radical) + C[P]CC(=O)F", "bond_dissociation_enthalpy_kcal_per_mol": 75.4}
{"bond": "C-P", "radicals_formed": "C[P]C + [CH2]C(=O)F", "bond_dissociation_enthalpy_kcal_per_mol": 69.3}
{"bond": "C-C", "radicals_formed": "[CH2]P(C)C + O=[C]F", "bond_dissociation_enthalpy_kcal_per_mol": 91.5}
{"bond": "C-F", "radicals_formed": "CP(C)C[C]=O + [F] (fluorine atom)", "bond_dissociation_enthalpy_kcal_per_mol": 120.0}
{"bond": "C-H", "radicals_formed": "[CH2]P(C)CC(=O)F + [H] (hydrogen atom)", "bond_dissociation_enthalpy_kcal_per_mol": 98.1}
{"bond": "C-H", "radicals_formed": "CP(C)[CH]C(=O)F + [H] (hydrogen atom)", "bond_dissociation_enthalpy_kcal_per_mol": 88.8}